Computed reaction thermochemistry (isolated molecules, 298.15 K, from a machine-learned potential, ±0.03 eV)

reaction	type	heat of reaction (eV)
COC1CCCC1C(N)=O + methane, C ⇌ COC1CCCC1C + formamide, NC=O	exchange of groups with methane	0.461
COC1CCCC1C(N)=O + chlorine, ClCl ⇌ COC1CC(Cl)CC1C(N)=O + hydrogen chloride, Cl	chlorination of a saturated carbon	-1.332
COC1CCCC1C(N)=O + chlorine, ClCl ⇌ NC(=O)C1CCCC1OCCl + hydrogen chloride, Cl	chlorination of a saturated carbon	-1.386
COC1CCCC1C(N)=O + water, O ⇌ COC1CCCC1C(=O)O + ammonia, N	hydrolysis of the C(=O)-N bond	0.103
COC1CCCC1C1CC1 + chlorine, ClCl ⇌ COC1CCCC1(Cl)C1CC1 + hydrogen chloride, Cl	chlorination of a saturated carbon	-1.421
COC1CCCC1C1CC1 + hydrogen, [H][H] ⇌ COC1CCCC1C(C)C	opening of the three-membered ring with hydrogen	-1.632
COC1CCCC1C1CC1 + chlorine, ClCl ⇌ COC1CCCC1C1CC1Cl + hydrogen chloride, Cl	chlorination of a saturated carbon	-1.237
COC1CCCC1C1CC1 + hydrogen, [H][H] ⇌ CCCC1CCCC1OC	opening of the three-membered ring with hydrogen	-1.554
COC1CCCC1C=[N+]=[N-] + water, O ⇌ COC1CCCC1CO + nitrogen, N#N	exchange of diazo nitrogen for water	-2.543
COC1CCCC1C=[N+]=[N-] + chlorine, ClCl ⇌ [N-]=[N+]=CC1CCCC1OCCl + hydrogen chloride, Cl	chlorination of a saturated carbon	-1.386
COC1CCCC1C=[N+]=[N-] + chlorine, ClCl ⇌ COC1(Cl)CCCC1C=[N+]=[N-] + hydrogen chloride, Cl	chlorination of a saturated carbon	-1.547
COC1CCCC1C=[N+]=[N-] + methane, C ⇌ diazomethane, C=[N+]=[N-] + COC1CCCC1C	exchange of groups with methane	0.135
COC1CCCC1CN + chlorine, ClCl ⇌ COC1CCCC1(Cl)CN + hydrogen chloride, Cl	chlorination of a saturated carbon	-1.469
COC1CCCC1CN + chlorine, ClCl ⇌ COC1CCCC1C(N)Cl + hydrogen chloride, Cl	chlorination of a saturated carbon	-1.596
COC1CCCC1CN + methane, C ⇌ methylamine, CN + COC1CCCC1C	exchange of groups with methane	0.219
COC1CCCC1Cc1ccccc1 + nitric acid, O[N+](=O)[O-] ⇌ COC1CCCC1Cc1cccc([N+](=O)[O-])c1 + water, O	nitration of the aromatic ring with nitric acid	-1.379
COC1CCCC1Cc1ccccc1 + chlorine, ClCl ⇌ COC1C(Cl)CCC1Cc1ccccc1 + hydrogen chloride, Cl	chlorination of a saturated carbon	-1.358
COC1CCCC1Cc1ccccc1 + chlorine, ClCl ⇌ COC1CCCC1C(Cl)c1ccccc1 + hydrogen chloride, Cl	chlorination of a saturated carbon	-1.312
COC1CCCC1Cc1ccccc1 + methane, C ⇌ COC1CCCC1C + toluene, Cc1ccccc1	exchange of groups with methane	0.183
COC1CCCC1Cc1ccccc1 + nitric acid, O[N+](=O)[O-] ⇌ COC1CCCC1Cc1ccccc1[N+](=O)[O-] + water, O	nitration of the aromatic ring with nitric acid	-1.249
COC1CCCC1Cc1ccccc1 + chlorine, ClCl ⇌ COC1CCCC1Cc1ccc(Cl)cc1 + hydrogen chloride, Cl	chlorination of the aromatic ring	-1.288
COC1CCCC1Cc1ccccc1 + chlorine, ClCl ⇌ COC1CCCC1Cc1cccc(Cl)c1 + hydrogen chloride, Cl	chlorination of the aromatic ring	-1.280
COC1CCCC1N + chlorine, ClCl ⇌ COC1CC(Cl)CC1N + hydrogen chloride, Cl	chlorination of a saturated carbon	-1.347
COC1CCCC1N + chlorine, ClCl ⇌ COC1CCC(Cl)C1N + hydrogen chloride, Cl	chlorination of a saturated carbon	-1.405
COC1CCCC1P(=O)(OC)OC + water, O ⇌ methanol, CO + COC1CCCC1P(=O)(O)OC	hydrolysis of the phosphate	0.052
COC1CCCC1P(=O)(OC)OC + chlorine, ClCl ⇌ COC1CC(Cl)CC1P(=O)(OC)OC + hydrogen chloride, Cl	chlorination of a saturated carbon	-1.345
COC1CCCC1P(=O)(OC)OC + chlorine, ClCl ⇌ COC1(Cl)CCCC1P(=O)(OC)OC + hydrogen chloride, Cl	chlorination of a saturated carbon	-1.399
COC1CCCC1SC + hydrogen peroxide, OO ⇌ COC1CCCC1S(C)=O + water, O	oxidation of the sulfur atom with hydrogen peroxide	-2.322
COC1CCCC1SC + chlorine, ClCl ⇌ COC1CCC(Cl)C1SC + hydrogen chloride, Cl	chlorination of a saturated carbon	-1.329
COC1CCCC1SC + chlorine, ClCl ⇌ COC1(Cl)CCCC1SC + hydrogen chloride, Cl	chlorination of a saturated carbon	-1.481